Computed bonds broken and formed (gas phase, 298.15 K, bond dissociation enthalpies in kJ/mol, ±2 kJ/mol):

O=C(O)CCC(=O)Cl + Br (hydrogen bromide) -> O=C(Cl)Br + CCC(=O)O (propionic acid): ΔH 47 kJ/mol
  broken: C-C in O=C(O)CCC(=O)Cl 366, Br-H in Br (hydrogen bromide) 365
  formed: C-Br in O=C(Cl)Br 258, C-H in CCC(=O)O (propionic acid) 426

O=C([SiH3])CCC(=O)c1ccc(Cl)cc1 + Cl (hydrogen chloride) -> O=C([SiH3])CC(Cl)C(=O)c1ccc(Cl)cc1 + [H][H] (hydrogen): ΔH 75 kJ/mol
  broken: C-H in O=C([SiH3])CCC(=O)c1ccc(Cl)cc1 386, Cl-H in Cl (hydrogen chloride) 431
  formed: C-Cl in O=C([SiH3])CC(Cl)C(=O)c1ccc(Cl)cc1 307, H-H in [H][H] (hydrogen) 435

O=CC(=O)CCC(=O)C(=O)O + C (methane) -> CCCC(=O)C(=O)O + O=CC=O (glyoxal): ΔH 48 kJ/mol
  broken: C-C in O=CC(=O)CCC(=O)C(=O)O 352, C-H in C (methane) 438
  formed: C-C in CCCC(=O)C(=O)O 375, C-H in O=CC=O (glyoxal) 367

O=CC(=O)CCC(=O)Cl + N (ammonia) -> NC(=O)CCC(=O)Cl + C=O (formaldehyde): ΔH -31 kJ/mol
  broken: C-C in O=CC(=O)CCC(=O)Cl 308, N-H in N (ammonia) 449
  formed: C-N in NC(=O)CCC(=O)Cl 420, C-H in C=O (formaldehyde) 368

O=CCCC(=O)B(O)O + C (methane) -> CCC(=O)B(O)O + CC=O (acetaldehyde): ΔH 10 kJ/mol
  broken: C-C in O=CCCC(=O)B(O)O 311, C-H in C (methane) 438
  formed: C-C in CCC(=O)B(O)O 340, C-H in CC=O (acetaldehyde) 399

O=CCCC(=O)C(F)F + Br (hydrogen bromide) -> O=C(CBr)C(F)F + CC=O (acetaldehyde): ΔH 39 kJ/mol
  broken: C-C in O=CCCC(=O)C(F)F 323, Br-H in Br (hydrogen bromide) 365
  formed: C-Br in O=C(CBr)C(F)F 250, C-H in CC=O (acetaldehyde) 399

O=CCCC(=O)C=O + N (ammonia) -> NCCC(=O)C=O + C=O (formaldehyde): ΔH 73 kJ/mol
  broken: C-C in O=CCCC(=O)C=O 354, N-H in N (ammonia) 449
  formed: C-N in NCCC(=O)C=O 362, C-H in C=O (formaldehyde) 368